Geometry (calculated, gas phase, Å, at the energy minimum):

COC(=O)[C@@H]1C[C@H]1/C=C\SC, C8H12O2S

23
COC(=O)[C@@H]1C[C@H]1/C=C\SC C8H12O2S
C 0.0444 -3.2505 1.8319
O -0.5055 -1.9703 1.5077
C -0.7329 -1.7822 0.1982
O -0.5022 -2.6154 -0.6453
C -1.2898 -0.4414 -0.0684
C -2.2394 -0.3127 -1.2356
C -0.8598 0.2257 -1.3669
C -0.6100 1.6862 -1.3538
C 0.4637 2.2253 -0.7643
S 1.6585 1.2646 0.0714
C 2.7810 2.5724 0.5965
H -0.6481 -4.0406 1.5531
H 0.1989 -3.2372 2.9046
H 0.9848 -3.4020 1.3088
H -1.4353 0.1953 0.7898
H -3.0458 0.3961 -1.1189
H -2.4721 -1.2260 -1.7610
H -0.1746 -0.3789 -1.9499
H -1.3131 2.3408 -1.8532
H 0.6374 3.2935 -0.7804
H 2.2779 3.2689 1.2624
H 3.1898 3.0986 -0.2622
H 3.5921 2.0897 1.1353

Rotational constants (GHz): 1.326, 0.604, 0.450

C[C@@H]1CCCC[C@@H]1C1CC1, C10H18

28
C[C@@H]1CCCC[C@@H]1C1CC1 C10H18
C 1.3432 1.7459 0.9330
C 1.2088 0.5441 0.0087
C 0.8474 0.9793 -1.4114
C 0.7590 -0.2062 -2.3666
C -0.2180 -1.2558 -1.8485
C 0.1582 -1.6922 -0.4361
C 0.2197 -0.5095 0.5365
C -1.1577 0.0497 0.8169
C -1.4933 0.5590 2.1895
C -2.0830 -0.7363 1.7024
H 2.1330 2.4112 0.5828
H 0.4145 2.3154 0.9708
H 1.5864 1.4385 1.9509
H 2.1854 0.0477 -0.0462
H 1.5884 1.6989 -1.7668
H -0.1112 1.5076 -1.3943
H 1.7502 -0.6602 -2.4641
H 0.4663 0.1306 -3.3623
H -1.2305 -0.8430 -1.8486
H -0.2333 -2.1203 -2.5138
H 1.1410 -2.1728 -0.4677
H -0.5506 -2.4346 -0.0645
H 0.6072 -0.8781 1.4940
H -1.6349 0.5732 -0.0010
H -2.1469 1.4137 2.2766
H -0.7178 0.5030 2.9395
H -1.6963 -1.6518 2.1279
H -3.1351 -0.7569 1.4623

Rotational constants (GHz): 1.847, 1.140, 0.831

C[C@@H]1CCCC[C@H]1C1CC1, C10H18

28
C[C@@H]1CCCC[C@H]1C1CC1 C10H18
C 1.9986 0.9924 0.5452
C 0.9615 -0.1196 0.6260
C 1.5671 -1.4426 0.1580
C 0.5770 -2.5967 0.2354
C -0.6812 -2.2782 -0.5616
C -1.2982 -0.9669 -0.0935
C -0.3119 0.1998 -0.1689
C -0.9769 1.4740 0.2906
C -0.6432 2.7916 -0.3466
C -1.9749 2.1434 -0.6109
H 2.8948 0.7203 1.1041
H 2.2935 1.1633 -0.4926
H 1.6203 1.9315 0.9439
H 0.6636 -0.2409 1.6758
H 1.9034 -1.3230 -0.8782
H 2.4572 -1.6627 0.7518
H 1.0374 -3.5169 -0.1275
H 0.3054 -2.7679 1.2815
H -1.4054 -3.0898 -0.4750
H -0.4224 -2.1952 -1.6218
H -1.6305 -1.0735 0.9451
H -2.1852 -0.7274 -0.6828
H -0.0218 0.3338 -1.2212
H -1.2058 1.5030 1.3501
H -0.6225 3.6740 0.2750
H 0.0831 2.7828 -1.1462
H -2.8536 2.5888 -0.1702
H -2.1296 1.7026 -1.5856

Rotational constants (GHz): 2.105, 0.997, 0.727

O=C(/C=C(/O)c1ccncc1)CBr, C9H8BrNO2

21
O=C(/C=C(/O)c1ccncc1)CBr C9H8BrNO2
O -0.3808 1.7322 0.9646
C -1.2188 1.6678 0.0855
C -1.2123 0.7143 -1.0262
C -0.3442 -0.3047 -1.1657
O -0.3858 -1.0117 -2.3222
C 0.6663 -0.7656 -0.1898
C 1.9861 -0.9574 -0.5918
C 2.8987 -1.4591 0.3297
N 2.5803 -1.7883 1.5816
C 1.3086 -1.6061 1.9518
C 0.3236 -1.1011 1.1157
C -2.3593 2.6666 0.0814
Br -4.0549 1.7370 0.2748
H -1.9397 0.8554 -1.8141
H 0.1877 -1.7791 -2.2387
H 2.3084 -0.6986 -1.5915
H 3.9331 -1.6033 0.0467
H 1.0674 -1.8796 2.9703
H -0.6868 -0.9674 1.4721
H -2.4175 3.2091 -0.8579
H -2.2601 3.3396 0.9237

Rotational constants (GHz): 1.362, 0.259, 0.241

Nc1ccc(CO[SiH2]B(O)O)cc1, C7H12BNO3Si

25
Nc1ccc(CO[SiH2]B(O)O)cc1 C7H12BNO3Si
N 2.9216 1.5938 -1.6834
C 2.0805 1.0281 -0.7297
C 1.3552 1.8410 0.1489
C 0.5572 1.2750 1.1326
C 0.4533 -0.1113 1.2695
C -0.4767 -0.7081 2.2860
O -1.8389 -0.6010 1.8923
Si -2.4571 -1.4414 0.6087
B -2.2300 -0.5102 -1.1822
O -2.9717 -1.0049 -2.2137
O -1.4276 0.5599 -1.4375
C 1.1858 -0.9132 0.3969
C 1.9915 -0.3574 -0.5882
H 3.1124 1.0043 -2.4758
H 2.6686 2.5253 -1.9665
H 1.4251 2.9175 0.0597
H -0.0020 1.9175 1.8012
H -0.2178 -1.7583 2.4496
H -0.3897 -0.1844 3.2371
H -3.8911 -1.6185 0.9067
H -1.8133 -2.7812 0.5755
H -2.8165 -0.5157 -3.0275
H -0.8905 0.8330 -0.6876
H 1.1204 -1.9906 0.4836
H 2.5514 -0.9993 -1.2560

Rotational constants (GHz): 1.018, 0.505, 0.394

C=CCCC[C@@H](Cl)OC(C)=O, C8H13ClO2

24
C=CCCC[C@@H](Cl)OC(C)=O C8H13ClO2
C 2.9561 0.1131 -1.0569
C 2.4695 1.0325 -0.2244
C 1.0469 1.4981 -0.2126
C 0.3636 1.2745 1.1406
C 0.3914 -0.1744 1.6234
C -0.1870 -1.1299 0.6104
Cl -0.1666 -2.8030 1.2476
O -1.5221 -0.7599 0.3444
C -1.9848 -1.0313 -0.9085
C -3.4417 -0.7049 -1.0046
O -1.2985 -1.4729 -1.7875
H 2.3276 -0.3540 -1.8049
H 3.9922 -0.1907 -1.0192
H 3.1288 1.4787 0.5144
H 0.4953 0.9943 -1.0099
H 1.0126 2.5666 -0.4375
H 0.8549 1.8904 1.8964
H -0.6698 1.6164 1.0790
H -0.1673 -0.2723 2.5543
H 1.4154 -0.4936 1.8168
H 0.3757 -1.1689 -0.3153
H -3.6425 0.2650 -0.5569
H -4.0017 -1.4521 -0.4447
H -3.7481 -0.7216 -2.0441

Rotational constants (GHz): 1.092, 0.639, 0.539